Electron affinities of radicals (calculated, gas phase, 298.15 K, ±0.5 kcal/mol)

radical: anion; electron affinity (kcal/mol)
[NH]C1Cc2conc2C1: [NH-]C1Cc2conc2C1; 32.4
[CH2]C(=O)Oc1cncc(C(F)(F)F)c1: [CH2-]C(=O)Oc1cncc(C(F)(F)F)c1; 60.4
COC(=O)[CH]C(C)OP(=O)(O)O: COC(=O)[CH-]C(C)OP(=O)(O)O; 66.6
COC(=O)CC(C)OP([O])(=O)O: COC(=O)CC(C)OP(=O)([O-])O; 98.1